Reaction enthalpies from bond strengths, calculated (isolated molecules, 298.15 K, bond dissociation enthalpies in kcal/mol, machine-learned potential, ±0.6 kcal/mol)

COCc1ccc(S(C)=O)cc1 + C -> CS(C)=O + COCc1ccccc1
Broken: S-C in COCc1ccc(S(C)=O)cc1 66.1, C-H in C 104.7
Formed: S-C in CS(C)=O 54.2, C-H in COCc1ccccc1 112.8
ΔH = 170.8 - 167.0 = 3.8 kcal/mol